Calculated geometry (isolated molecules, Å, at the energy minimum)

19
C5H10BrNO2
H -0.176 -0.286 -2.448
C 0.115 -0.356 -1.403
H 1.163 -0.080 -1.298
N 1.011 1.223 0.657
H 1.742 -2.107 0.068
H -2.061 1.974 0.950
O 0.391 -1.474 1.501
H -1.216 -1.850 -0.646
H -1.434 3.045 -0.311
C -0.155 -1.758 -0.879
C 0.678 -2.188 0.318
H 0.058 -2.453 -1.697
H 0.472 -3.235 0.534
C -0.152 1.411 0.192
H 1.229 1.931 1.351
O -0.699 0.645 -0.756
H 0.760 -0.588 1.391
Br -0.554 3.687 1.913
C -1.171 2.459 0.563
SMILES: N=C(CBr)OCCCO